## Bonds broken and formed, calculated (isolated molecules, 298.15 K, bond dissociation enthalpies in kcal/mol, from a machine-learned potential, ±0.5 kcal/mol)

OCc1coc(C2CC2)n1 + hydrogen fluoride, F -> OCc1coc(F)n1 + cyclopropane, C1CC1; broken C-C in OCc1coc(C2CC2)n1 123.0, F-H in hydrogen fluoride, F 136.3; formed C-F in OCc1coc(F)n1 131.3, C-H in cyclopropane, C1CC1 108.7; ΔH 259.3 - 240.0 = 19.3 kcal/mol